# Computed heats of reaction (gas phase, 298.15 K, from a machine-learned potential, ±2 kJ/mol)

reaction: heat of reaction (kJ/mol) | ΔG (kJ/mol)
COC(=O)CB(C)C + O → CB(C)CC(=O)O + CO: 20 | 15
COC(=O)CB(C)C + C → CCB(C)C + COC=O: 54 | 44
N#Cc1ccnc(O)c1 + O → NC(=O)c1ccnc(O)c1: -78 | -31
N#Cc1ccnc(O)c1 + ClCl → N#Cc1cc(O)ncc1Cl + Cl: -107 | -106